# Isomers (computed, isolated molecules, 298.15 K)

## C12H15NO (±1 kJ/mol)

isomer,ΔH relative to the lowest isomer listed (kJ/mol)
C=CO[C@@H](/C=C/c1ccccc1)CN,0
C=CO[C@@H](/C=C\c1ccccc1)CN,12

## C11H11NO2 (±3 kJ/mol)

isomer,ΔH relative to the lowest isomer listed (kJ/mol)
O=[N+]([O-])C1=C[C@@H](Cc2ccccc2)C1,319
C#CN[C@@H](C(=O)O)c1ccc(C)cc1,67
O=C(O)/C=C/[C@@H]1C[C@H]1c1ccncc1,1
C=C(C)C(=O)CC(=O)c1ccncc1,0
CC#CN(C(=O)O)c1ccc(C)cc1,35

## C15H14O (±1.1 kJ/mol)

isomer,ΔH relative to the lowest isomer listed (kJ/mol)
Cc1ccc(/C=C/C=C\c2ccco2)cc1,6
Cc1ccc(/C=C/C=C/c2ccco2)cc1,0
Cc1ccc(/C=C\C=C/c2ccco2)cc1,18
Cc1ccc(/C=C\C=C\c2ccco2)cc1,10

## C2H5ClN2 (±1 kJ/mol)

isomer,ΔH relative to the lowest isomer listed (kJ/mol)
N=C(Cl)CN,0
N[N@@]1C[C@@H]1Cl,189
N/N=C/CCl,93
C/N=N/CCl,123

## C6H11NO (±0.8 kJ/mol)

isomer,ΔH relative to the lowest isomer listed (kJ/mol)
C=CC[N@@]1C[C@@H]1CO,0
C=CC[N@@]1C[C@H]1CO,0

## C12H12O5 (±3 kJ/mol)

isomer,ΔH relative to the lowest isomer listed (kJ/mol)
COc1ccc(/C(O)=C/C(=O)CC(=O)O)cc1,28
O=C(O)C/C(O)=C/C(=O)COc1ccccc1,46
COc1ccc([C@@H](O)/C=C/C(=O)C(=O)O)cc1,125
COc1ccc(C(=O)/C=C\[C@@H](O)C(=O)O)cc1,82
COC(=O)COC(=O)/C=C/Oc1ccccc1,103
O=C(O)CCC(=O)C(=O)COc1ccccc1,63
O=C(O)CC(=O)/C=C/[C@@H](O)Oc1ccccc1,88
O=C(O)CCC(=O)/C=C(\O)Oc1ccccc1,0
CC(=O)O[C@@H](O)/C=C/C(=O)Oc1ccccc1,43
O=C(O)C/C=C\C(=O)OCOc1ccccc1,53
COC(=O)/C=C/C(=O)OCOc1ccccc1,99
COC(=O)CC(=O)C(=O)COc1ccccc1,116

## C7H10N6O3S2 (±1.2 kJ/mol)

isomer,ΔH relative to the lowest isomer listed (kJ/mol)
CC(=O)c1nncc(S/C(=C/S(N)(=O)=O)NN)n1,0
CC(=O)c1nncc(S/C(=C\S(N)(=O)=O)NN)n1,8

## C9H16NO2P (±2 kJ/mol)

isomer,ΔH relative to the lowest isomer listed (kJ/mol)
C=C[C@@H](CC(=O)O)N/C=C/P(C)C,81
C=CO[C@@H](/C=C/P(C)C)NC(C)=O,119
CP(C)/C=N/OC(=O)CC1CCC1,243
C=C[C@@H](OC/C=C/P(C)C)C(N)=O,130
C[C@@H](CP(C)C)OC(=O)CCC#N,0